# Electron affinities of radicals, computed (gas phase, 298.15 K, from a machine-learned potential, ±0.5 kcal/mol)

{"radical": "C=CCC(OC)(OC)c1ccc([NH])cc1", "anion": "C=CCC(OC)(OC)c1ccc([NH-])cc1", "electron_affinity_kcal_per_mol": 41.6}
{"radical": "[CH2]S(=O)C(CCC=C)(OC)OC", "anion": "C=CCCC(OC)(OC)S([CH2-])=O", "electron_affinity_kcal_per_mol": 42.5}
{"radical": "C=CCC([S])(OC)OC", "anion": "C=CCC([S-])(OC)OC", "electron_affinity_kcal_per_mol": 60.4}